# Electron affinities of radicals, computed (gas phase, 298.15 K, ±0.4 kcal/mol)

radical,anion,electron affinity (kcal/mol)
O=C1CC(Br)C[N]1,O=C1CC(Br)C[N-]1,70.4
CC(C[O])ON=O,CC(C[O-])ON=O,54.6
CC(C)(C[O])CC#N,CC(C)(C[O-])CC#N,57.1
CC(C)([CH]C#N)CO,CC(C)([CH-]C#N)CO,38.1
[NH]c1ccc(O)s1,[NH-]c1ccc(O)s1,29.6
Nc1ccc([O])s1,Nc1ccc([O-])s1,36.4
[CH2]C(=O)OC=C,C=COC([CH2-])=O,49.0
[C]#CCC(O)CC(C)C,[C-]#CCC(O)CC(C)C,75.1
C#CCC([O])CC(C)C,C#CCC([O-])CC(C)C,53.4